Calculated reaction energies (isolated molecules, 298.15 K, ±0.03 to 0.05 eV)

| reaction | heat of reaction (eV) |
| --- | --- |
| COC(=O)c1ncc2nnsc2c1NC(=O)Nc1nnsn1 + water, O -> COC(=O)c1ncc2nnsc2c1N + O=C(O)Nc1nnsn1 | 0.063 |
| COC(=O)c1ncc2nnsc2c1NC(=O)Nc1nnsn1 + water, O -> COC(=O)c1ncc2nnsc2c1NC(=O)O + Nc1nnsn1 | -0.049 |
| COC(=O)c1ncc2nnsc2c1NC(=O)Nc1nnsn1 + chlorine, ClCl -> COC(=O)c1nc(Cl)c2nnsc2c1NC(=O)Nc1nnsn1 + hydrogen chloride, Cl | -1.233 |
| COC(=O)c1ncc2nnsc2c1NC(=O)Nc1nnsn1 + nitric acid, O[N+](=O)[O-] -> COC(=O)c1nc([N+](=O)[O-])c2nnsc2c1NC(=O)Nc1nnsn1 + water, O | -0.951 |
| COC(=O)c1ncncc1C=O + hydroxylamine, NO -> COC(=O)c1ncncc1C=NO + water, O | -0.625 |
| COC(=O)c1ncncc1C=O + hydrogen peroxide, OO -> COC(=O)c1ncncc1C(=O)O + water, O | -3.746 |
| COC(=O)c1ncncc1C=O + chlorine, ClCl -> COC(=O)c1ncnc(Cl)c1C=O + hydrogen chloride, Cl | -1.206 |
| COC(=O)c1ncncc1C=O + methane, C -> formaldehyde, C=O + COC(=O)c1ncncc1C | 0.333 |
| COC(=O)c1ncno1 + methane, C -> methyl formate, COC=O + Cc1ncno1 | -0.122 |
| COC(=O)c1ncno1 + chlorine, ClCl -> COC(=O)c1nc(Cl)no1 + hydrogen chloride, Cl | -1.083 |
| COC(=O)c1ncno1 + nitric acid, O[N+](=O)[O-] -> COC(=O)c1nc([N+](=O)[O-])no1 + water, O | -0.710 |
| COC(=O)c1ncno1 + water, O -> methanol, CO + O=C(O)c1ncno1 | 0.242 |